# Enthalpies of isomers of C10H11NO, computed (isolated molecules, 298.15 K, machine-learned potential, ±2 kJ/mol)

isomer: enthalpy above the lowest of these (kJ/mol)
C=C/C=C(\C(=C)C)C(=O)CC#N: 185
COCc1c[nH]c2ccccc12: 48
OCCc1c[nH]c2ccccc12: 0
C=C/C=C(/C(=O)CC#N)C1CC1: 225
C=CCNC(=O)c1ccccc1: 28
C=C[C@@H](C(N)=O)c1ccccc1: 8
C=C/C=C(\CC=C)C(=O)CC#N: 197
C=C/C=C(\C#N)C(=O)C1CCC1: 199